Vibrations, computed (gas phase, harmonic)

**C/C=C/S, C3H6S**

Frequencies (harmonic, cm-1): 190, 203, 251, 260, 424, 758, 763, 947, 960, 971, 1064, 1131, 1296, 1324, 1420, 1488, 1501, 1681, 2705, 3033, 3094, 3120, 3148, 3170
Zero-point energy: 209 kJ/mol
Entropy at 298.15 K (vibrations below 60 cm^-1 counted as 60): 306.7 J/(mol K)
Rotational constants (GHz): 37.489, 2.435, 2.319

**C/C=C/c1ccc([N+](=O)[O-])cc1, C9H9NO2**

Frequencies (harmonic, cm-1): 30, 56, 87, 119, 177, 200, 250, 293, 332, 393, 417, 481, 500, 533, 640, 678, 695, 753, 813, 826, 846, 873, 882, 961, 981, 994, 996, 1032, 1067, 1118, 1133, 1136, 1202, 1236, 1313, 1329, 1346, 1358, 1385, 1418, 1444, 1488, 1500, 1536, 1580, 1646, 1650, 1710, 3034, 3095, 3124, 3143, 3157, 3188, 3202, 3234, 3235
Zero-point energy: 430 kJ/mol
Entropy at 298.15 K (vibrations below 60 cm^-1 counted as 60): 433.9 J/(mol K)
Rotational constants (GHz): 3.543, 0.397, 0.358

**C/C=C\c1ccc([N+](=O)[O-])cc1, C9H9NO2**

Frequencies (harmonic, cm-1): 42, 59, 85, 128, 194, 216, 270, 318, 351, 420, 427, 508, 530, 564, 637, 677, 711, 725, 778, 813, 853, 870, 886, 944, 986, 994, 999, 1034, 1064, 1097, 1124, 1134, 1199, 1218, 1268, 1331, 1344, 1385, 1407, 1430, 1451, 1495, 1502, 1535, 1580, 1646, 1648, 1698, 3035, 3098, 3132, 3150, 3170, 3190, 3209, 3235, 3235
Zero-point energy: 431 kJ/mol
Entropy at 298.15 K (vibrations below 60 cm^-1 counted as 60): 429.5 J/(mol K)
Rotational constants (GHz): 2.665, 0.468, 0.412

**CC/C=C/C(=O)OC, C6H10O2**

Frequencies (harmonic, cm-1): 62, 94, 123, 155, 203, 221, 245, 294, 328, 438, 529, 676, 744, 787, 878, 900, 946, 1012, 1023, 1071, 1112, 1121, 1186, 1211, 1229, 1297, 1324, 1346, 1388, 1424, 1476, 1479, 1496, 1508, 1509, 1516, 1711, 1781, 3026, 3044, 3054, 3065, 3118, 3125, 3146, 3161, 3179, 3211
Zero-point energy: 401 kJ/mol
Entropy at 298.15 K (vibrations below 60 cm^-1 counted as 60): 394.8 J/(mol K)
Rotational constants (GHz): 5.855, 0.888, 0.783

**CC/C=C\C(=O)OC, C6H10O2**

Frequencies (harmonic, cm-1): 37, 48, 142, 166, 186, 232, 256, 326, 378, 437, 533, 716, 739, 814, 838, 871, 940, 1012, 1026, 1056, 1097, 1139, 1186, 1216, 1235, 1270, 1309, 1351, 1408, 1446, 1481, 1494, 1496, 1506, 1509, 1514, 1696, 1772, 3040, 3054, 3064, 3112, 3128, 3135, 3145, 3150, 3179, 3204
Zero-point energy: 401 kJ/mol
Entropy at 298.15 K (vibrations below 60 cm^-1 counted as 60): 394.5 J/(mol K)
Rotational constants (GHz): 5.010, 1.078, 0.945

**CC/C=C/C(N)=O, C5H9NO**

Frequencies (harmonic, cm-1): 58, 100, 142, 148, 202, 263, 289, 437, 531, 553, 643, 683, 782, 865, 904, 922, 1006, 1045, 1081, 1112, 1126, 1257, 1298, 1328, 1381, 1396, 1424, 1478, 1508, 1515, 1626, 1707, 1762, 3026, 3042, 3054, 3115, 3124, 3161, 3174, 3615, 3756
Zero-point energy: 357 kJ/mol
Entropy at 298.15 K (vibrations below 60 cm^-1 counted as 60): 377.1 J/(mol K)
Rotational constants (GHz): 6.558, 1.280, 1.085